Electron affinities of radicals, computed (isolated molecules, 298.15 K, ±0.5 kcal/mol)

radical,anion,electron affinity (kcal/mol)
CC(O[O])OC(F)(F)F,CC(O[O-])OC(F)(F)F,46.5
CC(O[O])P(C)C,CC(O[O-])P(C)C,35.2
CC(O[O])S(C)(=O)=O,CC(O[O-])S(C)(=O)=O,53.8
[CH2]S(=O)(=O)C(C)OO,[CH2-]S(=O)(=O)C(C)OO,62.9
CC(O[O])S(C)=O,CC(O[O-])S(C)=O,50.3
[CH2]S(=O)C(C)OO,[CH2-]S(=O)C(C)OO,54.5
CC(O[O])c1ccc(C#N)cc1,CC(O[O-])c1ccc(C#N)cc1,44.8